Computed reaction enthalpies from bond strengths (isolated molecules, 298.15 K, bond dissociation enthalpies in kcal/mol, from a machine-learned potential, ±0.7 kcal/mol)

Clc1cccc(NCCc2ccccc2)c1 + CCl -> Cc1cccc(Cl)c1 + ClNCCc1ccccc1: ΔH 21.5 kcal/mol
  broken: C-N in Clc1cccc(NCCc2ccccc2)c1 102.5, C-Cl in CCl 83.6
  formed: C-C in Cc1cccc(Cl)c1 103.5, N-Cl in ClNCCc1ccccc1 61.1